Isomers of C12H21NO2S2 (calculated, gas phase, 298.15 K, ±1.1 kJ/mol)

isomer	relative enthalpy (kJ/mol)
C=C[C@H]1CN[C@@H]2CC[C@H](SC)[C@H](S(C)(=O)=O)[C@H]12	8.1
C=C[C@H]1CN[C@H]2CC[C@H](SC)[C@H](S(C)(=O)=O)[C@@H]12	6.7
C=C[C@H]1CN[C@H]2CC[C@@H](SC)[C@H](S(C)(=O)=O)[C@H]12	3.0
C=C[C@H]1CN[C@@H]2CC[C@H](SC)[C@H](S(C)(=O)=O)[C@@H]12	0.0